Conformers of CC(C)CC(=S)OCOC(F)(F)F (calculated, isolated molecules, atoms numbered as in the SMILES, hydrogens last, ±0.1 kcal/mol)

conformer  shape                                                                                       ΔE (kcal/mol)
1          C1-C2-C4-C5 -178°; C2-C4-C5-S6 -114°; C4-C5-O7-C8 -175°; C5-O7-C8-O9 79°; O7-C8-O9-C10 77°  0.00
2          C1-C2-C4-C5 -178°; C2-C4-C5-S6 73°; C4-C5-O7-C8 176°; C5-O7-C8-O9 -80°; O7-C8-O9-C10 -88°   0.18
3          C1-C2-C4-C5 -176°; C2-C4-C5-S6 -115°; C4-C5-O7-C8 180°; C5-O7-C8-O9 179°; O7-C8-O9-C10 90°  0.47
4          C1-C2-C4-C5 -178°; C2-C4-C5-S6 74°; C4-C5-O7-C8 178°; C5-O7-C8-O9 -177°; O7-C8-O9-C10 -91°  0.50
5          C1-C2-C4-C5 58°; C2-C4-C5-S6 90°; C4-C5-O7-C8 179°; C5-O7-C8-O9 -81°; O7-C8-O9-C10 -91°     1.36